**Conformers of C1C[C@H]2CNCC[C@@H]2N(C[C@@H]2CCNCN2)C1, computed (gas phase, atoms numbered as in the SMILES, hydrogens last, from a machine-learned potential, ±0.1 kcal/mol)**

| conformer | shape | ΔE (kcal/mol) |
| --- | --- | --- |
| 1 | C8-N9-C10-C11 -165°; N9-C10-C11-C12 176° | 0.00 |
| 2 | C8-N9-C10-C11 130°; N9-C10-C11-C12 175° | 1.91 |
| 3 | C8-N9-C10-C11 -148°; N9-C10-C11-C12 55° | 3.58 |
| 4 | C8-N9-C10-C11 55°; N9-C10-C11-C12 -165° | 4.52 |
| 5 | C8-N9-C10-C11 -60°; N9-C10-C11-C12 -65° | 5.25 |